Calculated reaction enthalpies from bond strengths (isolated molecules, 298.15 K, bond dissociation enthalpies in kJ/mol, machine-learned potential, ±2 kJ/mol)

C=C(C)c1ncccn1 + N -> Nc1ncccn1 + C=CC: ΔH 2.3 kJ/mol
  broken: C-C in C=C(C)c1ncccn1 469.9, N-H in N 448.6
  formed: C-N in Nc1ncccn1 465.8, C-H in C=CC 450.4

C=Cc1ccnc(F)n1 + CCl -> CF + C=Cc1ccnc(Cl)n1: ΔH 39.0 kJ/mol
  broken: F-C in C=Cc1ccnc(F)n1 541.6, C-Cl in CCl 349.7
  formed: F-C in CF 461.5, C-Cl in C=Cc1ccnc(Cl)n1 390.8

C=Cc1ccncn1 + ClCl -> C=Cc1ccnc(Cl)n1 + Cl: ΔH -125.9 kJ/mol
  broken: C-H in C=Cc1ccncn1 454.0, Cl-Cl in ClCl 242.0
  formed: C-Cl in C=Cc1ccnc(Cl)n1 390.8, H-Cl in Cl 431.1

CC(=O)c1ncccn1 + CCl -> Cc1ncccn1 + CC(=O)Cl: ΔH -52.4 kJ/mol
  broken: C-C in CC(=O)c1ncccn1 379.6, C-Cl in CCl 349.7
  formed: C-C in Cc1ncccn1 429.3, C-Cl in CC(=O)Cl 352.4

CC(C)c1ccncn1 + BrBr -> CC(CBr)c1ccncn1 + Br: ΔH -46.9 kJ/mol
  broken: C-H in CC(C)c1ccncn1 427.7, Br-Br in BrBr 192.5
  formed: C-Br in CC(CBr)c1ccncn1 302.4, H-Br in Br 364.7

CC(C)c1ncccn1 + BrBr -> CC(C)c1nccc(Br)n1 + Br: ΔH -49.4 kJ/mol
  broken: C-H in CC(C)c1ncccn1 443.2, Br-Br in BrBr 192.5
  formed: C-Br in CC(C)c1nccc(Br)n1 320.4, H-Br in Br 364.7

CCc1ccncn1 + S -> Sc1ccncn1 + CC: ΔH 16.4 kJ/mol
  broken: C-C in CCc1ccncn1 415.0, S-H in S 380.5
  formed: C-S in Sc1ccncn1 356.3, C-H in CC 422.8

CCc1nccc(O)n1 + Br -> CCBr + Oc1ccncn1: ΔH 38.1 kJ/mol
  broken: C-C in CCc1nccc(O)n1 426.3, Br-H in Br 364.7
  formed: C-Br in CCBr 296.5, C-H in Oc1ccncn1 456.4

CCc1ncccn1 + CCl -> Cc1ncccn1 + CCCl: ΔH -9.0 kJ/mol
  broken: C-C in CCc1ncccn1 424.8, C-Cl in CCl 349.7
  formed: C-C in Cc1ncccn1 429.3, C-Cl in CCCl 354.2